# Geometry and vibrations, calculated (gas phase, Å, at the energy minimum)

## O=C(N[C@@H]1CC[C@H]2CCSCNC[C@@H]2C1)[C@@H]1CCCCS1, C16H28N2OS2

Harmonic vibrations (cm^-1): 15, 21, 37, 56, 78, 88, 100, 122, 135, 199, 202, 208, 219, 227, 267, 279, 286, 304, 314, 343, 351, 376, 386, 392, 422, 453, 468, 488, 497, 502, 514, 534, 597, 631, 644, 691, 695, 746, 764, 773, 788, 803, 834, 852, 861, 879, 900, 916, 922, 940, 960, 969, 981, 1002, 1010, 1024, 1039, 1047, 1066, 1074, 1086, 1096, 1104, 1122, 1128, 1133, 1151, 1157, 1178, 1182, 1193, 1210, 1220, 1233, 1249, 1251, 1266, 1270, 1279, 1286, 1291, 1295, 1314, 1321, 1325, 1334, 1338, 1345, 1356, 1365, 1378, 1383, 1392, 1393, 1395, 1398, 1404, 1412, 1420, 1463, 1467, 1468, 1480, 1481, 1487, 1488, 1488, 1492, 1497, 1498, 1503, 1552, 1737, 2962, 2987, 2999, 3004, 3005, 3011, 3014, 3014, 3016, 3019, 3031, 3037, 3041, 3052, 3057, 3060, 3065, 3075, 3075, 3077, 3080, 3083, 3087, 3102, 3106, 3123, 3553, 3593
Zero-point energy: 11.802 eV
Entropy at 298.15 K (vibrations below 60 cm^-1 counted as 60): 622.0 J/(mol K)
Rotational constants (GHz): 0.634, 0.094, 0.091

49
O=C(N[C@@H]1CC[C@H]2CCSCNC[C@@H]2C1)[C@@H]1CCCCS1
H -0.119 -3.290 -3.927
C 2.308 1.520 1.662
H -0.369 -1.335 3.253
C -2.636 -0.337 -5.032
H 0.028 -1.839 0.754
C -0.450 -2.299 -4.237
H 1.475 2.303 5.813
H -0.316 1.652 2.678
C -0.499 -1.705 -1.784
N -1.110 -1.058 -0.764
H -2.066 0.300 1.314
N 3.127 1.784 2.845
H -2.970 0.632 -5.401
C -1.249 -2.391 -5.534
H -2.179 -2.279 -2.960
H 4.096 1.570 2.664
H -0.884 -0.395 -6.261
H -1.611 -0.182 3.700
H 0.074 1.145 0.194
H -0.634 -2.863 -6.301
H 0.170 0.278 5.055
H -1.912 -0.488 -0.982
C 0.785 0.855 4.357
H -3.522 -0.939 -4.816
S 1.351 3.602 3.805
C -1.739 -1.038 -6.040
H 1.816 2.440 1.334
H -2.241 -1.425 1.634
C -0.854 -0.403 2.945
H 2.953 1.199 0.840
S -1.776 0.011 -3.480
C 3.035 3.127 3.383
C 0.569 0.216 0.502
H 0.447 -1.696 -4.383
H 1.764 -0.488 2.141
H 3.345 3.914 2.681
C -1.265 -1.695 -3.107
H 1.781 0.421 4.377
H -2.296 -1.174 -6.969
H 1.316 -0.021 -0.259
C -0.472 -0.895 0.531
H -2.112 -3.046 -5.378
C 1.244 0.436 1.856
O 0.562 -2.293 -1.660
H -0.154 2.595 5.229
C -1.518 -0.608 1.592
C 0.844 2.277 4.924
C 0.191 0.717 2.944
H 3.670 3.190 4.267

## Cc1ncnnc1/C(N)=N/O, C5H7N5O

Harmonic vibrations (cm^-1): 44, 102, 182, 192, 198, 312, 324, 356, 366, 387, 430, 458, 505, 530, 572, 582, 692, 699, 788, 800, 915, 969, 971, 1009, 1064, 1072, 1114, 1165, 1200, 1289, 1318, 1366, 1414, 1440, 1463, 1480, 1489, 1568, 1583, 1599, 1708, 3062, 3135, 3164, 3209, 3590, 3722, 3856
Zero-point energy: 3.685 eV
Entropy at 298.15 K (vibrations below 60 cm^-1 counted as 60): 406.8 J/(mol K)
Rotational constants (GHz): 2.198, 0.852, 0.619

18
Cc1ncnnc1/C(N)=N/O
H -1.112 -1.996 -3.339
C -0.100 1.778 -1.172
H 0.774 -0.928 3.069
H 0.632 2.182 3.028
H 0.886 2.041 -0.793
C 0.344 -0.169 1.251
H 0.474 -2.091 1.821
N 0.317 1.086 1.549
C -0.062 -0.577 -0.113
N 0.736 -1.160 2.093
H -0.818 2.228 -0.490
C -0.799 -1.559 -2.401
C -0.275 0.298 -1.209
O 0.705 1.235 2.898
N -0.651 -0.230 -2.365
N -0.595 -2.408 -1.408
H -0.241 2.162 -2.177
N -0.216 -1.891 -0.243

## Cc1c(C=O)ccn1C[C@@H]1CN[C@@H]1NC(=O)N[C@@H]1CC[C@H](Cl)C1, C16H23ClN4O2

Harmonic vibrations (cm^-1): 6, 16, 22, 33, 44, 60, 68, 77, 102, 119, 139, 146, 164, 170, 199, 209, 242, 255, 279, 296, 302, 313, 347, 386, 399, 406, 448, 464, 484, 501, 550, 565, 611, 630, 657, 658, 683, 709, 723, 742, 756, 774, 789, 808, 836, 853, 858, 860, 882, 917, 928, 938, 956, 983, 988, 1003, 1004, 1019, 1023, 1034, 1065, 1066, 1074, 1095, 1108, 1117, 1125, 1146, 1170, 1179, 1196, 1197, 1211, 1224, 1226, 1238, 1250, 1266, 1272, 1286, 1292, 1319, 1329, 1340, 1345, 1360, 1363, 1363, 1374, 1380, 1399, 1404, 1414, 1426, 1439, 1474, 1479, 1490, 1497, 1506, 1507, 1507, 1513, 1533, 1547, 1552, 1594, 1729, 1756, 2916, 3032, 3045, 3045, 3052, 3065, 3073, 3084, 3091, 3103, 3108, 3116, 3127, 3129, 3130, 3135, 3138, 3162, 3244, 3265, 3531, 3586, 3611
Zero-point energy: 10.536 eV
Entropy at 298.15 K (vibrations below 60 cm^-1 counted as 60): 667.8 J/(mol K)
Rotational constants (GHz): 0.462, 0.087, 0.080

46
Cc1c(C=O)ccn1C[C@@H]1CN[C@@H]1NC(=O)N[C@@H]1CC[C@H](Cl)C1
H -0.869 -1.392 0.781
C 0.352 2.397 -0.211
C 1.321 3.221 -3.103
C -0.830 4.411 -3.126
N -0.752 0.612 2.665
C -0.635 -3.784 1.760
C -0.257 4.268 -4.541
C 0.232 3.809 -2.177
O 1.356 2.965 0.184
C 0.317 0.852 1.682
H -0.595 -1.393 3.499
H 1.315 2.912 -5.285
H 1.866 -0.745 1.977
C 0.012 -0.532 3.223
H -1.061 5.443 -2.875
H 0.023 -6.995 2.896
C 0.791 -0.607 1.898
H 1.080 1.567 1.990
C -0.036 -4.982 2.136
C -0.679 -6.174 2.659
H 2.123 3.950 -3.234
H -1.755 3.842 -3.041
H -1.120 1.034 0.205
Cl -0.385 1.550 -4.429
H 0.665 -1.452 -0.079
C -2.073 -3.397 1.757
H -0.936 1.376 3.301
N -0.374 2.823 -1.297
C 0.196 -1.580 0.897
H -2.650 -4.209 2.187
C 1.578 -3.594 1.418
H 0.659 -0.264 4.059
N 0.358 -2.957 1.326
H -2.430 -3.220 0.741
C 1.367 -4.849 1.915
O -1.872 -6.326 2.848
H 2.480 -3.094 1.114
H -2.254 -2.489 2.335
H 2.119 -5.598 2.096
H -1.018 4.182 -5.313
H -0.919 2.117 -1.768
C 0.638 3.043 -4.447
N -0.159 1.267 0.395
H 0.669 4.562 -1.529
H 0.382 5.120 -4.784
H 1.759 2.310 -2.704

## Cc1c(C=O)ccn1C[C@@H]1CN[C@@H]1NC(=O)N[C@H]1CC[C@@H](Cl)C1, C16H23ClN4O2

Harmonic vibrations (cm^-1): 24, 25, 41, 45, 65, 75, 83, 90, 117, 132, 147, 168, 179, 197, 200, 208, 227, 247, 275, 277, 304, 327, 340, 369, 387, 412, 419, 427, 473, 492, 526, 545, 583, 622, 634, 652, 666, 719, 748, 754, 778, 781, 802, 804, 826, 834, 871, 876, 882, 917, 948, 953, 976, 976, 989, 1010, 1011, 1021, 1025, 1055, 1061, 1068, 1084, 1096, 1109, 1123, 1140, 1160, 1169, 1188, 1195, 1203, 1207, 1237, 1238, 1251, 1262, 1276, 1285, 1291, 1298, 1320, 1342, 1344, 1355, 1360, 1368, 1375, 1378, 1386, 1404, 1415, 1418, 1425, 1439, 1480, 1490, 1491, 1494, 1500, 1510, 1516, 1522, 1537, 1549, 1567, 1592, 1724, 1744, 2933, 3033, 3037, 3038, 3047, 3063, 3068, 3068, 3078, 3082, 3091, 3104, 3109, 3113, 3124, 3126, 3132, 3141, 3250, 3269, 3523, 3584, 3606
Zero-point energy: 10.549 eV
Entropy at 298.15 K (vibrations below 60 cm^-1 counted as 60): 655.7 J/(mol K)
Rotational constants (GHz): 0.469, 0.144, 0.126

46
Cc1c(C=O)ccn1C[C@@H]1CN[C@@H]1NC(=O)N[C@H]1CC[C@@H](Cl)C1
H -2.015 3.251 1.669
H -3.842 1.847 -1.321
N -1.636 0.098 -0.630
O 0.074 3.525 0.146
C -2.301 1.091 1.616
N 2.485 -0.240 -0.750
H 2.239 -2.707 0.940
O -1.685 -1.814 0.606
H 0.467 -4.329 -1.993
H -3.251 2.699 2.804
C 2.268 -3.992 -0.904
H 3.190 -4.153 -1.463
C 0.649 -2.719 -0.637
H -3.504 -0.016 0.198
H 0.850 2.542 1.717
Cl -4.208 4.417 0.366
H 2.019 0.768 2.424
H -4.779 2.238 0.944
C 2.017 0.459 0.321
N -0.098 -1.573 -1.021
H 3.074 -0.535 1.894
C -3.827 2.707 0.698
H 2.075 -4.851 -0.258
H 1.324 -0.772 1.932
H -0.981 0.725 -1.070
H -2.320 2.605 -0.804
H 0.287 -0.953 -1.714
C -1.172 -1.140 -0.274
C 1.541 1.602 -1.589
C 2.202 0.451 -1.912
C 2.114 -0.052 1.717
H 0.045 -3.234 0.111
H 3.208 -1.834 -1.797
H -2.746 0.389 2.318
H 2.517 0.057 -2.863
H 1.206 2.372 -2.262
C -2.688 0.704 0.161
C -3.174 2.004 -0.478
H 3.989 -1.599 -0.239
H -1.221 1.028 1.746
C 0.745 2.628 0.622
C -2.816 2.528 1.822
N 1.108 -3.590 -1.733
C 2.123 -2.660 -0.139
C 3.026 -1.592 -0.752
C 1.423 1.618 -0.167

## FC(F)c1ccnn1Cn1ncnn1, C6H6F2N6

Harmonic vibrations (cm^-1): 41, 43, 60, 73, 153, 165, 191, 273, 346, 384, 393, 491, 578, 642, 662, 687, 719, 757, 796, 815, 870, 900, 906, 947, 984, 1022, 1042, 1052, 1082, 1103, 1146, 1161, 1210, 1236, 1244, 1316, 1322, 1357, 1378, 1400, 1403, 1410, 1420, 1449, 1483, 1495, 1526, 1604, 3122, 3125, 3196, 3260, 3286, 3297
Zero-point energy: 3.845 eV
Entropy at 298.15 K (vibrations below 60 cm^-1 counted as 60): 449.9 J/(mol K)
Rotational constants (GHz): 1.138, 0.516, 0.419

20
FC(F)c1ccnn1Cn1ncnn1
H -1.045 -0.928 1.978
H 3.583 1.208 1.463
H -1.153 0.778 1.434
H -0.937 -3.045 -2.045
C -0.799 1.582 -1.224
C -0.650 -0.175 1.305
C -0.911 -0.808 -2.226
H 0.151 1.991 -0.885
N -0.817 -0.633 -0.040
N -0.832 -1.961 -0.277
C 2.684 0.658 1.670
N 1.527 0.901 1.073
H -0.965 -0.579 -3.274
N 2.608 -0.348 2.566
N 0.751 -0.008 1.646
F -1.033 2.002 -2.485
N 1.368 -0.765 2.535
F -1.777 2.105 -0.426
C -0.855 0.093 -1.192
C -0.895 -2.069 -1.596

## C[Si](C)(C)O[C@@H]1CSC[C@]1(S)S(N)(=O)=O, C7H17NO3S3Si

Harmonic vibrations (cm^-1): 22, 44, 67, 74, 90, 131, 145, 162, 176, 177, 190, 191, 195, 205, 231, 244, 252, 266, 282, 292, 315, 354, 365, 400, 454, 485, 514, 563, 592, 620, 669, 678, 695, 697, 701, 722, 754, 766, 777, 801, 852, 869, 871, 878, 892, 907, 922, 971, 999, 1035, 1086, 1109, 1156, 1181, 1197, 1223, 1264, 1266, 1294, 1296, 1300, 1323, 1392, 1411, 1456, 1461, 1463, 1468, 1472, 1475, 1481, 1488, 1591, 2690, 3026, 3027, 3028, 3066, 3080, 3087, 3106, 3108, 3112, 3113, 3116, 3118, 3142, 3146, 3512, 3637
Zero-point energy: 6.727 eV
Entropy at 298.15 K (vibrations below 60 cm^-1 counted as 60): 591.1 J/(mol K)
Rotational constants (GHz): 0.531, 0.351, 0.271

32
C[Si](C)(C)O[C@@H]1CSC[C@]1(S)S(N)(=O)=O
C -2.856 0.631 0.743
S 2.427 1.766 -1.638
H 2.013 0.115 -3.354
H 1.727 1.909 0.672
H -3.550 0.788 1.570
C 2.135 1.121 0.044
H 2.565 -2.551 -0.581
H 0.501 0.790 -2.706
H -1.434 -0.399 -1.467
H -0.772 2.980 1.684
H -0.896 -1.867 1.793
S 3.001 -1.557 -1.366
C -0.816 -0.963 2.398
H 0.355 2.057 2.683
C 1.132 -0.027 -0.067
N -1.251 -1.114 -2.160
Si -1.109 0.550 1.362
H -1.286 -0.781 -3.112
H -1.562 -1.018 3.194
O -0.198 0.455 -0.035
H 3.077 0.769 0.455
H -1.328 2.207 3.168
O -0.055 -2.676 -0.656
H -2.989 1.457 0.042
O 0.496 -2.544 -3.083
H 0.165 -0.957 2.875
H -3.145 -0.295 0.243
C 1.404 -0.692 -1.428
H 1.289 -0.759 0.727
S 0.133 -1.920 -1.854
C -0.668 2.091 2.306
C 1.496 0.433 -2.452